## Enthalpies of homolysis (computed, gas phase, 298.15 K, ±2 kJ/mol)

### COCCC(C)OC(=O)CNC(C)=O

| bond | radicals formed | enthalpy of homolysis (kJ/mol) |
| --- | --- | --- |
| N-H | COCCC(C)OC(=O)C[N]C(C)=O + [H] | 449.8 |
| C-H | [CH2]C(CCOC)OC(=O)CNC(C)=O + [H] | 426.3 |
| C-O | COCCC(C)[O] + CC(=O)NC[C]=O | 425.0 |
| C-H | COC[CH]C(C)OC(=O)CNC(C)=O + [H] | 422.3 |
| C-H | [CH2]C(=O)NCC(=O)OC(C)CCOC + [H] | 412.9 |
| C-H | COCC[C](C)OC(=O)CNC(C)=O + [H] | 412.8 |
| C-H | [CH2]OCCC(C)OC(=O)CNC(C)=O + [H] | 403.6 |
| C-N | COCCC(C)OC(=O)C[NH] + C[C]=O | 399.6 |
| C-H | CO[CH]CC(C)OC(=O)CNC(C)=O + [H] | 396.3 |
| C-O | C[CH]CCOC + CC(=O)NCC([O])=O | 389.9 |
| C-N | [CH2]C(=O)OC(C)CCOC + CC([NH])=O | 383.8 |
| C-C | COCC[CH]OC(=O)CNC(C)=O + [CH3] | 377.8 |
| C-C | [CH2]COC + C[CH]OC(=O)CNC(C)=O | 376.4 |
| C-C | COCCC(C)OC(=O)CN[C]=O + [CH3] | 368.3 |
| C-C | [CH2]OC + [CH2]C(C)OC(=O)CNC(C)=O | 366.7 |
| C-C | COCCC(C)O[C]=O + [CH2]NC(C)=O | 359.3 |
| C-O | C[O] + [CH2]CC(C)OC(=O)CNC(C)=O | 358.4 |
| C-O | [CH3] + CC(=O)NCC(=O)OC(C)CC[O] | 353.8 |
| C-H | COCCC(C)OC(=O)[CH]NC(C)=O + [H] | 352.8 |

### COCCC(C)OC(C)=O

| bond | radicals formed | enthalpy of homolysis (kJ/mol) |
| --- | --- | --- |
| C-H | [CH2]C(CCOC)OC(C)=O + [H] | 430.7 |
| C-H | COC[CH]C(C)OC(C)=O + [H] | 422.5 |
| C-O | COCCC(C)[O] + C[C]=O | 419.6 |
| C-H | COCC[C](C)OC(C)=O + [H] | 417.4 |
| C-H | [CH2]C(=O)OC(C)CCOC + [H] | 412.2 |
| C-H | [CH2]OCCC(C)OC(C)=O + [H] | 403.0 |
| C-H | CO[CH]CC(C)OC(C)=O + [H] | 398.7 |
| C-C | COCCC(C)O[C]=O + [CH3] | 390.2 |
| C-O | C[CH]CCOC + CC([O])=O | 380.4 |
| C-C | COCC[CH]OC(C)=O + [CH3] | 379.0 |
| C-C | [CH2]COC + C[CH]OC(C)=O | 377.4 |
| C-C | [CH2]OC + [CH2]C(C)OC(C)=O | 368.8 |
| C-O | C[O] + [CH2]CC(C)OC(C)=O | 361.5 |
| C-O | [CH3] + CC(=O)OC(C)CC[O] | 351.5 |

### COc1ccc(CC(=O)OC(C)C)cc1

| bond | radicals formed | enthalpy of homolysis (kJ/mol) |
| --- | --- | --- |
| C-H | COc1c[c]c(CC(=O)OC(C)C)cc1 + [H] | 472.5 |
| C-H | COc1[c]cc(CC(=O)OC(C)C)cc1 + [H] | 470.8 |
| C-H | [CH2]C(C)OC(=O)Cc1ccc(OC)cc1 + [H] | 431.5 |
| C-O | C[O] + CC(C)OC(=O)Cc1cc[c]cc1 | 426.1 |
| C-O | COc1ccc(C[C]=O)cc1 + CC(C)[O] | 424.9 |
| C-C | COc1cc[c]cc1 + [CH2]C(=O)OC(C)C | 416.8 |
| C-H | COc1ccc(CC(=O)O[C](C)C)cc1 + [H] | 415.5 |
| C-H | [CH2]Oc1ccc(CC(=O)OC(C)C)cc1 + [H] | 408.1 |
| C-O | COc1ccc(CC([O])=O)cc1 + C[CH]C | 379.6 |
| C-C | C[CH]OC(=O)Cc1ccc(OC)cc1 + [CH3] | 376.8 |
| C-H | COc1ccc([CH]C(=O)OC(C)C)cc1 + [H] | 348.5 |
| C-C | [CH2]c1ccc(OC)cc1 + CC(C)O[C]=O | 334.6 |
| C-O | [CH3] + CC(C)OC(=O)Cc1ccc([O])cc1 | 269.0 |

### CSCC(=O)OC(C)C

| bond | radicals formed | enthalpy of homolysis (kJ/mol) |
| --- | --- | --- |
| C-H | [CH2]C(C)OC(=O)CSC + [H] | 431.4 |
| C-O | CSC[C]=O + CC(C)[O] | 423.2 |
| C-H | CSCC(=O)O[C](C)C + [H] | 415.6 |
| C-H | [CH2]SCC(=O)OC(C)C + [H] | 395.5 |
| C-C | C[CH]OC(=O)CSC + [CH3] | 376.6 |
| C-O | CSCC([O])=O + C[CH]C | 370.1 |
| C-H | CS[CH]C(=O)OC(C)C + [H] | 361.5 |
| C-C | [CH2]SC + CC(C)O[C]=O | 353.3 |
| C-S | [CH3] + CC(C)OC(=O)C[S] | 314.6 |
| C-S | C[S] + [CH2]C(=O)OC(C)C | 287.4 |

### CSCC(C)OC(=O)Cc1ccco1

| bond | radicals formed | enthalpy of homolysis (kJ/mol) |
| --- | --- | --- |
| C-H | CSCC(C)OC(=O)Cc1c[c]co1 + [H] | 502.5 |
| C-H | CSCC(C)OC(=O)Cc1[c]cco1 + [H] | 502.4 |
| C-H | CSCC(C)OC(=O)Cc1cc[c]o1 + [H] | 501.9 |
| C-C | [CH2]C(=O)OC(C)CSC + [c]1ccco1 | 448.6 |
| C-H | [CH2]C(CSC)OC(=O)Cc1ccco1 + [H] | 430.3 |
| C-O | CSCC(C)[O] + O=[C]Cc1ccco1 | 425.0 |
| C-H | CSC[C](C)OC(=O)Cc1ccco1 + [H] | 406.3 |
| C-H | [CH2]SCC(C)OC(=O)Cc1ccco1 + [H] | 392.2 |
| C-H | CS[CH]C(C)OC(=O)Cc1ccco1 + [H] | 391.6 |
| C-O | C[CH]CSC + [O]C(=O)Cc1ccco1 | 376.3 |
| C-C | CSC[CH]OC(=O)Cc1ccco1 + [CH3] | 371.3 |
| C-C | [CH2]SC + C[CH]OC(=O)Cc1ccco1 | 344.5 |
| C-H | CSCC(C)OC(=O)[CH]c1ccco1 + [H] | 331.4 |
| C-C | CSCC(C)O[C]=O + [CH2]c1ccco1 | 320.9 |
| C-S | C[S] + [CH2]C(C)OC(=O)Cc1ccco1 | 311.9 |
| C-S | [CH3] + CC(C[S])OC(=O)Cc1ccco1 | 309.9 |

### CSCC(C)OC(C)=O

| bond | radicals formed | enthalpy of homolysis (kJ/mol) |
| --- | --- | --- |
| C-H | [CH2]C(CSC)OC(C)=O + [H] | 430.9 |
| C-O | CSCC(C)[O] + C[C]=O | 423.2 |
| C-H | [CH2]C(=O)OC(C)CSC + [H] | 413.8 |
| C-H | CSC[C](C)OC(C)=O + [H] | 411.8 |
| C-C | CSCC(C)O[C]=O + [CH3] | 394.7 |
| C-H | [CH2]SCC(C)OC(C)=O + [H] | 392.6 |
| C-H | CS[CH]C(C)OC(C)=O + [H] | 391.7 |
| C-C | CSC[CH]OC(C)=O + [CH3] | 374.6 |
| C-O | C[CH]CSC + CC([O])=O | 374.5 |
| C-C | [CH2]SC + C[CH]OC(C)=O | 343.1 |
| C-S | C[S] + [CH2]C(C)OC(C)=O | 312.0 |
| C-S | [CH3] + CC(=O)OC(C)C[S] | 310.2 |